**Electron affinities of radicals (calculated, gas phase, 298.15 K, from a machine-learned potential, ±0.5 kcal/mol)**

radical,anion,electron affinity (kcal/mol)
N[C](CO)C(=O)NCS,N[C-](CO)C(=O)NCS,37.8
COCC1[CH]C(=O)N1,COCC1[CH-]C(=O)N1,43.5
C#CCC=C[O],C#CCC=C[O-],45.8
NC(CO)C(=O)NC[S],NC(CO)C(=O)NC[S-],61.8
COCC1CC(=O)[N]1,COCC1CC(=O)[N-]1,66.4
COC1CCC2SCOC2([N]C(=O)c2ccc3ccsc3c2)CC1,COC1CCC2SCOC2([N-]C(=O)c2ccc3ccsc3c2)CC1,80.3
[C]#CCC=CO,[C-]#CCC=CO,80.7
NC(CO)C(=O)[N]CS,NC(CO)C(=O)[N-]CS,83.1
CC(=O)c1cscc1C([O])=O,CC(=O)c1cscc1C(=O)[O-],91.9